## Conformers, computed (gas phase, atoms numbered as in the SMILES, hydrogens last, ±0.1 kcal/mol)

### CS[C@@H]1CCNC1

conformer: shape, ΔE (kcal/mol)
1: C1-S2-C3-C4 -73°, 0.00
2: C1-S2-C3-C4 -176°, 0.09
3: C1-S2-C3-C4 66°, 0.45

### C1=CC(c2cccs2)C=CN1

1: C2-C3-C4-C5 -119°, 0.00
2: C2-C3-C4-C5 60°, 0.38

### C=CC(C=C)S/C=C/NC(C)=O

1: C1-C2-C3-C4 126°; C2-C3-C4-C5 -6°; C2-C3-S6-C7 65°; C3-S6-C7-C8 120°; C7-C8-N9-C10 179°, 0.00
2: C1-C2-C3-C4 0°; C2-C3-C4-C5 115°; C2-C3-S6-C7 59°; C3-S6-C7-C8 119°; C7-C8-N9-C10 178°, 0.09
3: C1-C2-C3-C4 116°; C2-C3-C4-C5 1°; C2-C3-S6-C7 -69°; C3-S6-C7-C8 116°; C7-C8-N9-C10 178°, 0.11
4: C1-C2-C3-C4 -112°; C2-C3-C4-C5 19°; C2-C3-S6-C7 71°; C3-S6-C7-C8 118°; C7-C8-N9-C10 177°, 1.03
5: C1-C2-C3-C4 119°; C2-C3-C4-C5 105°; C2-C3-S6-C7 173°; C3-S6-C7-C8 -116°; C7-C8-N9-C10 -177°, 1.52

### C=CC(C=C)S/C=C\NC(C)=O

1: C1-C2-C3-C4 -132°; C2-C3-C4-C5 8°; C2-C3-S6-C7 -69°; C3-S6-C7-C8 104°; C7-C8-N9-C10 -178°, 0.00
2: C1-C2-C3-C4 -131°; C2-C3-C4-C5 128°; C2-C3-S6-C7 -61°; C3-S6-C7-C8 -116°; C7-C8-N9-C10 178°, 0.31
3: C1-C2-C3-C4 -8°; C2-C3-C4-C5 128°; C2-C3-S6-C7 -168°; C3-S6-C7-C8 120°; C7-C8-N9-C10 -179°, 0.41
4: C1-C2-C3-C4 -124°; C2-C3-C4-C5 123°; C2-C3-S6-C7 60°; C3-S6-C7-C8 98°; C7-C8-N9-C10 -178°, 0.85
5: C1-C2-C3-C4 -124°; C2-C3-C4-C5 123°; C2-C3-S6-C7 60°; C3-S6-C7-C8 99°; C7-C8-N9-C10 -178°, 0.91

### COC(CN)(CC(C)=O)OC

1: C1-O2-C3-C4 50°; O2-C3-C4-N5 62°; C3-C4-N5-H17 80°; O2-C3-C6-C7 -174°; C3-C6-C7-C8 -86°, 0.00
2: C1-O2-C3-C4 50°; O2-C3-C4-N5 48°; C3-C4-N5-H17 92°; O2-C3-C6-C7 -71°; C3-C6-C7-C8 83°; hydrogen bond N5-H···O9 2.29 Å, 0.22
3: C1-O2-C3-C4 177°; O2-C3-C4-N5 -175°; C3-C4-N5-H17 67°; O2-C3-C6-C7 -64°; C3-C6-C7-C8 70°, 2.01
4: C1-O2-C3-C4 -177°; O2-C3-C4-N5 62°; C3-C4-N5-H17 172°; O2-C3-C6-C7 -169°; C3-C6-C7-C8 -60°, 2.14
5: C1-O2-C3-C4 -58°; O2-C3-C4-N5 -57°; C3-C4-N5-H17 173°; O2-C3-C6-C7 67°; C3-C6-C7-C8 109°, 2.62

### O=C(OCCO)c1cccc(O)c1

1: O1-C2-O3-C4 5°; C2-O3-C4-C5 -71°; O3-C4-C5-O6 95°; C4-C5-O6-H18 -46°; O1-C2-C7-C8 -177°; hydrogen bond O6-H···O1 1.91 Å, 0.00
2: O1-C2-O3-C4 0°; C2-O3-C4-C5 -179°; O3-C4-C5-O6 64°; C4-C5-O6-H18 -56°; O1-C2-C7-C8 -177°, 0.35
3: O1-C2-O3-C4 0°; C2-O3-C4-C5 180°; O3-C4-C5-O6 -64°; C4-C5-O6-H18 54°; O1-C2-C7-C8 -3°, 0.87
4: O1-C2-O3-C4 0°; C2-O3-C4-C5 85°; O3-C4-C5-O6 62°; C4-C5-O6-H18 -60°; O1-C2-C7-C8 -5°, 0.91
5: O1-C2-O3-C4 0°; C2-O3-C4-C5 -86°; O3-C4-C5-O6 -62°; C4-C5-O6-H18 58°; O1-C2-C7-C8 3°, 1.10